## Calculated bond strengths (gas phase, 298.15 K, some bonds left out, ±2 kJ/mol)

### CC(C)c1cnccn1

bond  radicals formed                         bond dissociation enthalpy (kJ/mol)
C-C   methyl radical, [CH3] + C[CH]c1cnccn1   321.1
C-H   C[C](C)c1cnccn1 + hydrogen atom, [H]    360.9
C-C   isopropyl radical, C[CH]C + [c]1cnccn1  411.9
C-H   [CH2]C(C)c1cnccn1 + hydrogen atom, [H]  428.5
C-H   CC(C)c1cnc[c]n1 + hydrogen atom, [H]    447.4
C-H   CC(C)c1[c]nccn1 + hydrogen atom, [H]    447.5
C-H   CC(C)c1cn[c]cn1 + hydrogen atom, [H]    450.7

### CSc1cccc(NC(=O)CO)c1

bond  radicals formed                                   bond dissociation enthalpy (kJ/mol)
C-S   methyl radical, [CH3] + O=C(CO)Nc1cccc([S])c1     285.6
C-H   CSc1cccc(NC(=O)[CH]O)c1 + hydrogen atom, [H]      351.9
C-C   CSc1cccc(N[C]=O)c1 + [CH2]O                       357.8
C-N   CSc1cccc([NH])c1 + O=[C]CO                        359.5
C-S   C[S] + O=C(CO)Nc1c[c]ccc1                         364.2
C-O   [CH2]C(=O)Nc1cccc(SC)c1 + hydroxyl radical, [OH]  381.7
C-H   [CH2]Sc1cccc(NC(=O)CO)c1 + hydrogen atom, [H]     395.1
N-H   CSc1cccc([N]C(=O)CO)c1 + hydrogen atom, [H]       400.7
O-H   CSc1cccc(NC(=O)C[O])c1 + hydrogen atom, [H]       439.3
C-N   CSc1c[c]ccc1 + [NH]C(=O)CO                        466.2
C-H   CSc1[c]c(NC(=O)CO)ccc1 + hydrogen atom, [H]       469.6
C-H   CSc1c[c]cc(NC(=O)CO)c1 + hydrogen atom, [H]       471.7
C-H   CSc1cc[c]c(NC(=O)CO)c1 + hydrogen atom, [H]       476.7
C-H   CSc1[c]ccc(NC(=O)CO)c1 + hydrogen atom, [H]       477.0

### N#Cc1ccc(CO[SiH3])cc1

bond  radicals formed                                bond dissociation enthalpy (kJ/mol)
C-H   N#Cc1ccc([CH]O[SiH3])cc1 + hydrogen atom, [H]  343.2
C-O   [CH2]c1ccc(C#N)cc1 + [O][SiH3]                 345.2
Si-H  N#Cc1ccc(CO[SiH2])cc1 + hydrogen atom, [H]     389.9
C-C   N#Cc1cc[c]cc1 + [CH2]O[SiH3]                   419.7
O-Si  N#Cc1ccc(C[O])cc1 + [SiH3]                     469.2
C-H   N#Cc1c[c]c(CO[SiH3])cc1 + hydrogen atom, [H]   473.5
C-H   N#Cc1[c]cc(CO[SiH3])cc1 + hydrogen atom, [H]   479.2
C-C   [C]#N + [SiH3]OCc1cc[c]cc1                     560.8

### O=C(Cc1cn[nH]c1)c1cnnc(C(=O)O)n1

bond  radicals formed                                           bond dissociation enthalpy (kJ/mol)
C-H   O=C([CH]c1cn[nH]c1)c1cnnc(C(=O)O)n1 + hydrogen atom, [H]  336.7
C-C   O=[C]Cc1cn[nH]c1 + O=C(O)c1n[c]cnn1                       393.1
C-C   O=C(Cc1cn[nH]c1)c1cnn[c]n1 + O=[C]O                       422.9
C-C   [CH2]C(=O)c1cnnc(C(=O)O)n1 + [c]1cn[nH]c1                 437.2
N-H   O=C(CC1=C[N]N=C1)c1cnnc(C(=O)O)n1 + hydrogen atom, [H]    458.9
C-O   O=[C]c1nncc(C(=O)Cc2cn[nH]c2)n1 + hydroxyl radical, [OH]  468.8
C-H   O=C(Cc1cn[nH]c1)c1[c]nnc(C(=O)O)n1 + hydrogen atom, [H]   469.1
O-H   [O]C(=O)c1nncc(C(=O)Cc2cn[nH]c2)n1 + hydrogen atom, [H]   470.4
C-H   O=C(Cc1[c]n[nH]c1)c1cnnc(C(=O)O)n1 + hydrogen atom, [H]   492.7
C-H   O=C(Cc1[c][nH]nc1)c1cnnc(C(=O)O)n1 + hydrogen atom, [H]   505.6

### O=Cc1cc(C2CC2)[nH]n1

bond  radicals formed                               bond dissociation enthalpy (kJ/mol)
C-H   O=[C]c1cc(C2CC2)[nH]n1 + hydrogen atom, [H]   385.6
C-H   O=Cc1cc([C]2CC2)[nH]n1 + hydrogen atom, [H]   412.6
N-H   O=CC1=N[N]C(C2CC2)=C1 + hydrogen atom, [H]    435.5
C-C   formyl radical, [CH]=O + [c]1cc(C2CC2)[nH]n1  436.1
C-H   O=Cc1cc(C2[CH]C2)[nH]n1 + hydrogen atom, [H]  454.9
C-C   O=Cc1c[c][nH]n1 + [CH]1CC1                    504.9
C-H   O=Cc1[c]c(C2CC2)[nH]n1 + hydrogen atom, [H]   509.4

### CS(=O)CC(=N)CF

bond  radicals formed                          bond dissociation enthalpy (kJ/mol)
C-S   C[S]=O + [CH2]C(=N)CF                    196.0
C-S   methyl radical, [CH3] + N=C(CF)C[S]=O    235.3
C-H   CS(=O)CC(=N)[CH]F + hydrogen atom, [H]   376.2
C-C   CS(=O)C[C]=N + [CH2]F                    380.4
C-C   [CH2]S(C)=O + N=[C]CF                    384.7
N-H   CS(=O)CC(=[N])CF + hydrogen atom, [H]    392.8
C-H   CS(=O)[CH]C(=N)CF + hydrogen atom, [H]   393.2
C-H   [CH2]S(=O)CC(=N)CF + hydrogen atom, [H]  426.6
C-F   [CH2]C(=N)CS(C)=O + fluorine atom, [F]   431.1

### CCC=NCCl

bond  radicals formed                      bond dissociation enthalpy (kJ/mol)
C-Cl  [CH2]N=CCC + chlorine atom, [Cl]     302.9
C-N   CCC=[N] + [CH2]Cl                    304.6
C-C   methyl radical, [CH3] + [CH2]C=NCCl  320.2
C-H   CCC=N[CH]Cl + hydrogen atom, [H]     358.9
C-H   C[CH]C=NCCl + hydrogen atom, [H]     364.3
C-C   ethyl radical, [CH2]C + [CH]=NCCl    383.8
C-H   CC[C]=NCCl + hydrogen atom, [H]      408.7
C-H   [CH2]CC=NCCl + hydrogen atom, [H]    426.5

### [N-]=[N+]=CC(N)=O

bond  radicals formed                            bond dissociation enthalpy (kJ/mol)
C-C   [CH]=[N+]=[N-] + N[C]=O                    372.5
C-N   [N-]=[N+]=C[C]=O + amino radical, [NH2]    397.5
C-H   [N-]=[N+]=[C]C(N)=O + hydrogen atom, [H]   429.3
N-H   [N-]=[N+]=CC([NH])=O + hydrogen atom, [H]  458.8